Conformers (computed, gas phase, atoms numbered as in the SMILES, hydrogens last, ±0.004 eV)

NN(C(=O)c1ccns1)[C@H]1CCCC[C@H](Br)[C@H]1OC(F)(F)F

conformer: shape, relative energy (eV)
1: H23-N1-N2-C3 114°; N1-N2-C3-O4 -172°; N2-C3-C5-C6 176°; N1-N2-C10-C11 -38°; C15-C17-O18-C19 -103°, 0.000
2: H23-N1-N2-C3 114°; N1-N2-C3-O4 -172°; N2-C3-C5-C6 176°; N1-N2-C10-C11 -42°; C15-C17-O18-C19 -100°; hydrogen bond N1-H···O18 2.29 Å, 0.033
3: H23-N1-N2-C3 48°; N1-N2-C3-O4 3°; N2-C3-C5-C6 -54°; N1-N2-C10-C11 -44°; C15-C17-O18-C19 -104°, 0.211
4: H23-N1-N2-C3 101°; N1-N2-C3-O4 -4°; N2-C3-C5-C6 -129°; N1-N2-C10-C11 -41°; C15-C17-O18-C19 -106°; hydrogen bond N1-H···O4 2.09 Å, 0.217
5: H23-N1-N2-C3 -63°; N1-N2-C3-O4 -166°; N2-C3-C5-C6 -118°; N1-N2-C10-C11 -41°; C15-C17-O18-C19 -101°, 0.268

NN(C(=O)c1ccns1)[C@H]1CCCC[C@H](Br)[C@@H]1OC(F)(F)F

1: H23-N1-N2-C3 -32°; N1-N2-C3-O4 -1°; N2-C3-C5-C6 38°; N1-N2-C10-C11 -58°; C15-C17-O18-C19 103°, 0.000
2: H23-N1-N2-C3 26°; N1-N2-C3-O4 3°; N2-C3-C5-C6 135°; N1-N2-C10-C11 -66°; C15-C17-O18-C19 99°, 0.025
3: H23-N1-N2-C3 -89°; N1-N2-C3-O4 4°; N2-C3-C5-C6 128°; N1-N2-C10-C11 -64°; C15-C17-O18-C19 97°, 0.050
4: H23-N1-N2-C3 113°; N1-N2-C3-O4 -174°; N2-C3-C5-C6 1°; N1-N2-C10-C11 98°; C15-C17-O18-C19 142°, 0.132

NN(C(=O)c1ccns1)[C@H]1CCCC[C@@H](Br)[C@H]1OC(F)(F)F

1: H23-N1-N2-C3 -127°; N1-N2-C3-O4 -171°; N2-C3-C5-C6 176°; N1-N2-C10-C11 -44°; C15-C17-O18-C19 -96°; hydrogen bond N1-H···O18 2.23 Å, 0.000
2: H23-N1-N2-C3 -122°; N1-N2-C3-O4 -177°; N2-C3-C5-C6 -5°; N1-N2-C10-C11 -23°; C15-C17-O18-C19 -133°, 0.072
3: H23-N1-N2-C3 67°; N1-N2-C3-O4 -180°; N2-C3-C5-C6 178°; N1-N2-C10-C11 -19°; C15-C17-O18-C19 -135°, 0.097
4: H23-N1-N2-C3 42°; N1-N2-C3-O4 4°; N2-C3-C5-C6 -58°; N1-N2-C10-C11 -42°; C15-C17-O18-C19 -118°, 0.200

NN(C(=O)c1ccns1)[C@H]1CCCC[C@@H](Br)[C@@H]1OC(F)(F)F

1: H23-N1-N2-C3 -71°; N1-N2-C3-O4 -171°; N2-C3-C5-C6 59°; N1-N2-C10-C11 -66°; C15-C17-O18-C19 106°, 0.000
2: H23-N1-N2-C3 -69°; N1-N2-C3-O4 2°; N2-C3-C5-C6 104°; N1-N2-C10-C11 -68°; C15-C17-O18-C19 123°, 0.006
3: H23-N1-N2-C3 128°; N1-N2-C3-O4 174°; N2-C3-C5-C6 -2°; N1-N2-C10-C11 -62°; C15-C17-O18-C19 111°, 0.013
4: H23-N1-N2-C3 -93°; N1-N2-C3-O4 10°; N2-C3-C5-C6 105°; N1-N2-C10-C11 -58°; C15-C17-O18-C19 116°, 0.033
5: H23-N1-N2-C3 -30°; N1-N2-C3-O4 -2°; N2-C3-C5-C6 47°; N1-N2-C10-C11 -88°; C15-C17-O18-C19 140°, 0.064

NN(C(F)F)C1(C(=O)O)CCCC1

1: H14-N1-N2-C3 -49°; N1-N2-C3-F4 57°; N1-N2-C6-C7 -74°; N2-C6-C7-O8 -124°; C6-C7-O9-H17 -179°, 0.000
2: H14-N1-N2-C3 140°; N1-N2-C3-F4 -137°; N1-N2-C6-C7 -62°; N2-C6-C7-O8 23°; C6-C7-O9-H17 -176°; hydrogen bond N1-H···O8 2.12 Å, 0.006
3: H14-N1-N2-C3 38°; N1-N2-C3-F4 -53°; N1-N2-C6-C7 -172°; N2-C6-C7-O8 -143°; C6-C7-O9-H17 175°, 0.030
4: H14-N1-N2-C3 -44°; N1-N2-C3-F4 -28°; N1-N2-C6-C7 -59°; N2-C6-C7-O8 -12°; C6-C7-O9-H17 179°, 0.056
5: H14-N1-N2-C3 -154°; N1-N2-C3-F4 179°; N1-N2-C6-C7 -158°; N2-C6-C7-O8 -149°; C6-C7-O9-H17 -13°, 0.149

NN(C(F)F)[C@H]1CCC[C@H]1C(=O)Nc1cnccc1Cl

1: H21-N1-N2-C3 76°; N1-N2-C3-F4 58°; N1-N2-C6-C7 -44°; C9-C10-C11-O12 -78°; C10-C11-N13-C14 -173°, 0.000
2: H21-N1-N2-C3 76°; N1-N2-C3-F4 -57°; N1-N2-C6-C7 -21°; C9-C10-C11-O12 170°; C10-C11-N13-C14 178°, 0.021
3: H21-N1-N2-C3 -100°; N1-N2-C3-F4 -166°; N1-N2-C6-C7 150°; C9-C10-C11-O12 164°; C10-C11-N13-C14 180°; hydrogen bond N1-H···O12 2.03 Å, 0.076
4: H21-N1-N2-C3 -37°; N1-N2-C3-F4 -62°; N1-N2-C6-C7 46°; C9-C10-C11-O12 39°; C10-C11-N13-C14 -172°, 0.086
5: H21-N1-N2-C3 76°; N1-N2-C3-F4 60°; N1-N2-C6-C7 69°; C9-C10-C11-O12 2°; C10-C11-N13-C14 -172°, 0.113